## Conformers of C[C@@H]1C[C@@H](Cl)C[C@@H]2[C@H]1N[C@H](S(N)(=O)=O)C[C@@H]2S(C)(=O)=O, computed (isolated molecules, atoms numbered as in the SMILES, hydrogens last, ±0.4 kJ/mol)

conformer: shape, ΔE (kJ/mol)
1: N9-C10-S11-N12 -62°; C10-S11-N12-H34 58°; C15-C16-S17-C18 74°; C1 on C2 axial; Cl5 on C4 equatorial; C16 on C7 equatorial; N9 on C8 axial; C6 on C7 axial; C2 on C8 equatorial; S11 on C10 equatorial; S17 on C16 equatorial, 0.00
2: N9-C10-S11-N12 -66°; C10-S11-N12-H34 -126°; C15-C16-S17-C18 74°; C1 on C2 axial; Cl5 on C4 equatorial; C16 on C7 equatorial; N9 on C8 axial; C6 on C7 axial; C2 on C8 equatorial; S11 on C10 equatorial; S17 on C16 equatorial, 1.08
3: N9-C10-S11-N12 -66°; C10-S11-N12-H34 -131°; C15-C16-S17-C18 -42°; C1 on C2 axial; Cl5 on C4 equatorial; C16 on C7 equatorial; N9 on C8 axial; C6 on C7 axial; C2 on C8 equatorial; S11 on C10 equatorial; S17 on C16 equatorial, 5.10
4: N9-C10-S11-N12 -63°; C10-S11-N12-H34 59°; C15-C16-S17-C18 -175°; C1 on C2 axial; Cl5 on C4 equatorial; C16 on C7 equatorial; N9 on C8 axial; C6 on C7 axial; C2 on C8 equatorial; S11 on C10 equatorial; S17 on C16 equatorial, 6.48
5: N9-C10-S11-N12 167°; C10-S11-N12-H34 -108°; C15-C16-S17-C18 -44°; C1 on C2 axial; Cl5 on C4 equatorial; C16 on C7 equatorial; N9 on C8 axial; C6 on C7 axial; C2 on C8 equatorial; S11 on C10 equatorial; S17 on C16 equatorial, 8.72